Geometry and vibrations, computed (isolated molecules, Å, at the energy minimum)

**C=CO[C@H](/C=C\S(C)(=O)=O)CCl, C7H11ClO3S**

23
C7H11ClO3S
Cl 1.5028 -3.2523 0.9994
H -2.3199 -1.1053 -0.3819
C 0.9601 0.8479 2.5277
O -1.4637 -1.0975 -3.0062
C -0.4512 -0.9024 0.5712
C 0.2701 1.8210 1.9311
H -2.8030 1.1589 -2.0202
H 1.2686 0.2874 0.0312
H -0.8473 -1.3257 1.4870
C -1.7407 1.3369 -2.1626
O 0.5305 0.0847 -2.1140
H 1.7171 -1.8769 -0.8981
H 2.9246 -1.5000 0.3578
C 1.0174 -0.5764 0.6470
H 1.2746 0.9209 3.5585
H -1.3476 2.0218 -1.4167
O 1.3729 -0.3303 1.9994
H -0.0606 1.7774 0.9059
S -0.8764 -0.1990 -2.0596
C 1.8805 -1.7240 0.1632
H 0.0341 2.7024 2.5046
H -1.5530 1.7139 -3.1658
C -1.2898 -0.7833 -0.4589

Harmonic vibrations (cm^-1): 24, 40, 76, 88, 118, 138, 173, 202, 219, 246, 261, 304, 342, 375, 436, 461, 514, 571, 630, 654, 709, 713, 731, 764, 811, 828, 877, 958, 975, 984, 992, 1000, 1008, 1051, 1105, 1177, 1219, 1238, 1244, 1306, 1337, 1349, 1354, 1363, 1372, 1403, 1448, 1459, 1461, 1479, 1676, 1680, 3059, 3084, 3107, 3164, 3167, 3174, 3178, 3181, 3191, 3211, 3275
Zero-point energy: 465.0 kJ/mol
Entropy at 298.15 K (vibrations below 60 cm^-1 counted as 60): 486.3 J/(mol K)
Rotational constants (GHz): 0.937, 0.503, 0.370

**C=CO[C@H](/C=C/S(C)(=O)=O)CN, C7H13NO3S**

25
C7H13NO3S
H 2.2771 -2.4844 0.7657
H 1.0038 0.6255 1.8226
C 1.6713 1.7299 0.1003
H -2.1569 -0.8392 -3.1462
H 0.7875 -2.9019 2.6188
H 1.0925 2.6302 0.3086
C -0.4730 0.4899 0.2989
O 1.6923 -0.6149 0.3343
H -2.2830 0.9230 -2.8181
O -3.2870 0.7434 -0.2344
N 3.0385 1.9323 0.5359
H -3.7578 -0.0831 -2.9334
C -2.7120 -0.0575 -2.6350
H -0.4379 -1.2775 -0.8918
C 0.9587 0.5313 0.7316
O -3.2277 -1.6996 -0.7001
H 1.6656 1.5835 -0.9805
C 0.7377 -1.9516 2.1129
H -1.1170 1.2853 0.6587
H -0.0007 -1.2389 2.4435
C -0.9908 -0.4318 -0.5064
S -2.6991 -0.3827 -0.8996
H 3.5718 1.0857 0.3899
H 3.0734 2.1390 1.5252
C 1.5728 -1.7360 1.0986

Harmonic vibrations (cm^-1): 28, 58, 83, 95, 111, 140, 174, 210, 228, 232, 249, 303, 306, 320, 355, 458, 470, 507, 523, 602, 660, 708, 759, 808, 826, 839, 848, 873, 954, 974, 985, 987, 988, 1000, 1046, 1117, 1129, 1174, 1211, 1225, 1242, 1296, 1319, 1352, 1356, 1376, 1380, 1392, 1404, 1448, 1461, 1463, 1486, 1668, 1680, 1694, 3010, 3054, 3060, 3104, 3164, 3165, 3178, 3181, 3204, 3209, 3276, 3508, 3595
Zero-point energy: 534.1 kJ/mol
Entropy at 298.15 K (vibrations below 60 cm^-1 counted as 60): 489.9 J/(mol K)
Rotational constants (GHz): 1.325, 0.435, 0.369

**C=CO[C@H](/C=C\S(C)(=O)=O)OC(F)(F)F, C7H9F3O4S**

24
C7H9F3O4S
O 3.1575 -2.0425 -0.9421
C -3.2409 -0.1960 -0.6469
C -0.8835 -0.0477 -0.6562
O -2.1467 0.3644 -1.1917
H -0.9768 -1.0338 -0.2055
H -0.1727 2.5297 2.2658
F -3.2536 -1.5238 -0.7982
H 1.9369 -0.4491 -2.7003
C -0.4325 1.5156 2.5284
H 3.5490 0.6495 -0.2943
C -0.6197 0.5879 1.5999
H -0.5490 1.2516 3.5663
H 2.0737 0.8447 0.7201
S 2.1173 -1.2085 -0.4228
F -3.3440 0.0415 0.6619
H 3.3938 -0.2489 1.2414
H -0.8801 -0.4397 1.8127
C 1.3137 -0.4851 -1.8178
O 1.1198 -1.7585 0.4509
H -0.3540 0.3469 -2.7507
O -0.4205 0.8814 0.2707
C 2.8572 0.1679 0.3912
C 0.0548 -0.0524 -1.8320
F -4.2996 0.3047 -1.2507

Harmonic vibrations (cm^-1): 14, 36, 54, 68, 84, 101, 139, 159, 181, 208, 243, 256, 261, 341, 350, 370, 440, 470, 483, 502, 528, 571, 590, 638, 672, 698, 701, 720, 768, 818, 867, 898, 947, 961, 982, 983, 990, 1052, 1075, 1138, 1174, 1187, 1206, 1211, 1283, 1318, 1342, 1347, 1356, 1372, 1401, 1412, 1439, 1456, 1464, 1685, 1703, 3058, 3117, 3164, 3175, 3180, 3185, 3201, 3206, 3279
Zero-point energy: 438.3 kJ/mol
Entropy at 298.15 K (vibrations below 60 cm^-1 counted as 60): 527.7 J/(mol K)
Rotational constants (GHz): 0.963, 0.320, 0.276

**C=CO[C@H](/C=C\S(C)(=O)=O)Oc1ccccc1, C12H14O4S**

31
C12H14O4S
C 0.5828 0.9318 3.3153
H 3.0115 -3.0034 1.8377
H -3.0658 2.0330 -1.9029
H -1.7558 2.6332 -2.9579
C 0.0807 0.5493 1.0041
H 0.0084 0.4226 -4.3203
H -1.8048 -0.3686 0.5597
H -0.9114 0.2811 4.7125
O -2.6190 0.2119 -4.0458
C 0.7106 -0.5149 -1.0077
C 0.9466 1.0270 1.9768
C -2.0195 1.9215 -2.1805
C 3.0604 -2.3059 1.0183
H 1.8907 1.4563 1.6744
O 0.4464 0.6954 -0.3273
H 0.9542 -2.2456 0.7519
H -1.3685 2.0103 -1.3153
H 4.0216 -1.9443 0.6865
C -1.4908 -0.1166 2.6840
C -0.6326 0.3569 3.6714
H 1.8327 -0.2161 -2.8588
O -2.1335 -0.6357 -1.7631
C 0.8249 -0.1733 -2.4662
C -1.1426 -0.0196 1.3405
S -1.8679 0.2895 -2.8294
C 1.9350 -1.9102 0.4369
H -0.0887 -1.2305 -0.8119
O 1.9485 -1.0594 -0.6365
H -2.4399 -0.5558 2.9564
C -0.1672 0.1795 -3.2816
H 1.2530 1.3006 4.0786

Harmonic vibrations (cm^-1): 33, 41, 45, 60, 82, 93, 102, 127, 159, 200, 215, 252, 267, 278, 346, 372, 415, 420, 439, 462, 494, 513, 537, 578, 607, 623, 650, 701, 710, 711, 756, 784, 821, 854, 858, 860, 934, 944, 964, 982, 984, 989, 992, 1008, 1017, 1042, 1046, 1074, 1095, 1124, 1172, 1172, 1184, 1191, 1229, 1247, 1316, 1338, 1346, 1350, 1354, 1369, 1391, 1410, 1440, 1456, 1468, 1488, 1529, 1638, 1645, 1684, 1703, 3058, 3086, 3164, 3167, 3179, 3181, 3181, 3185, 3193, 3201, 3204, 3208, 3214, 3278
Zero-point energy: 635.7 kJ/mol
Entropy at 298.15 K (vibrations below 60 cm^-1 counted as 60): 552.4 J/(mol K)
Rotational constants (GHz): 0.668, 0.297, 0.234

**C=CO[C@H](/C=C\S(C)(=O)=O)c1ccc(C)cc1, C13H16O3S**

33
C13H16O3S
H -1.0847 2.3734 -0.5750
C -0.9870 -0.6668 0.9075
H -5.1607 0.1163 1.5145
C -4.3779 0.5156 2.1605
H -0.3472 -1.5360 0.9923
O 1.2692 1.6261 -0.9239
H -4.6573 1.5330 2.4284
H 4.2723 -2.5094 -1.0740
C -2.6243 1.5591 0.6823
C 0.7366 0.3395 -0.6190
O 1.6329 -2.5322 -0.0777
C 0.5124 -0.2998 -1.9580
C 1.9550 1.9163 1.3788
C 0.9641 -1.4780 -2.3880
C 1.8639 2.2912 0.1037
H -2.5130 -1.4661 2.1779
C 3.5970 -1.8556 -1.6220
C -3.0463 0.4854 1.4650
C -2.2089 -0.6253 1.5678
S 1.9914 -2.5757 -1.4677
H 0.7324 -1.8564 -3.3738
C -0.5784 0.4130 0.1282
O 1.9893 -3.8228 -2.1712
H 1.4574 -0.2248 -0.0292
H 2.2861 3.2186 -0.2550
H 2.4813 2.5648 2.0605
H 3.5845 -0.8613 -1.1826
H 1.5150 1.0129 1.7703
H -0.1043 0.2874 -2.6300
H -3.2535 2.4361 0.5993
C -1.4051 1.5261 0.0155
H 3.8683 -1.8194 -2.6732
H -4.3603 -0.0851 3.0679

Harmonic vibrations (cm^-1): 18, 21, 36, 50, 56, 73, 100, 149, 152, 166, 216, 231, 243, 278, 307, 334, 347, 377, 394, 412, 440, 463, 521, 538, 570, 607, 630, 649, 707, 714, 722, 738, 798, 820, 836, 847, 863, 877, 961, 974, 977, 979, 987, 996, 999, 1008, 1030, 1042, 1065, 1088, 1133, 1172, 1202, 1214, 1222, 1241, 1247, 1305, 1330, 1337, 1354, 1358, 1366, 1374, 1400, 1418, 1445, 1447, 1458, 1463, 1497, 1502, 1554, 1625, 1663, 1678, 1680, 3039, 3056, 3096, 3106, 3129, 3158, 3162, 3172, 3172, 3173, 3178, 3190, 3196, 3201, 3207, 3273
Zero-point energy: 697.4 kJ/mol
Entropy at 298.15 K (vibrations below 60 cm^-1 counted as 60): 568.3 J/(mol K)
Rotational constants (GHz): 0.679, 0.260, 0.215